## Vibrations (calculated, isolated molecules, harmonic)

### NC[C@H]1C=C[C@@H](C(N)=O)C=C1, C8H12N2O

Frequencies (harmonic, cm-1): 54, 112, 135, 154, 193, 250, 283, 299, 376, 404, 452, 482, 538, 578, 591, 657, 673, 739, 740, 788, 859, 893, 903, 938, 956, 963, 998, 1004, 1015, 1050, 1106, 1121, 1131, 1180, 1191, 1218, 1265, 1284, 1344, 1357, 1373, 1386, 1413, 1421, 1447, 1512, 1647, 1658, 1685, 1728, 1760, 2994, 3008, 3058, 3078, 3144, 3151, 3175, 3177, 3471, 3492, 3580, 3683
Zero-point energy: 516 kJ/mol
Entropy at 298.15 K (vibrations below 60 cm^-1 counted as 60): 414.7 J/(mol K)
Rotational constants (GHz): 1.900, 0.854, 0.770

### NC[C@H]1C=C[C@H](C(N)=O)C=C1, C8H12N2O

Frequencies (harmonic, cm-1): 35, 44, 112, 121, 168, 244, 274, 287, 328, 385, 396, 443, 528, 558, 576, 585, 672, 732, 738, 776, 860, 871, 891, 912, 929, 966, 998, 1011, 1023, 1036, 1094, 1108, 1122, 1181, 1198, 1218, 1259, 1270, 1344, 1367, 1370, 1382, 1398, 1426, 1447, 1496, 1620, 1673, 1681, 1726, 1768, 2996, 3042, 3043, 3088, 3143, 3150, 3168, 3180, 3495, 3577, 3598, 3737
Zero-point energy: 514 kJ/mol
Entropy at 298.15 K (vibrations below 60 cm^-1 counted as 60): 429.5 J/(mol K)
Rotational constants (GHz): 2.590, 0.645, 0.612

### NC[C@H]1C=C[C@H](CCl)C=C1, C8H12ClN

Frequencies (harmonic, cm-1): 30, 92, 111, 144, 172, 232, 289, 304, 362, 444, 474, 508, 581, 668, 732, 754, 782, 818, 866, 872, 897, 935, 964, 999, 1005, 1028, 1031, 1083, 1107, 1124, 1182, 1188, 1197, 1222, 1263, 1274, 1337, 1360, 1378, 1383, 1407, 1428, 1450, 1487, 1496, 1673, 1684, 1731, 2996, 3010, 3043, 3085, 3088, 3142, 3147, 3151, 3164, 3180, 3492, 3573
Zero-point energy: 494 kJ/mol
Entropy at 298.15 K (vibrations below 60 cm^-1 counted as 60): 415.7 J/(mol K)
Rotational constants (GHz): 2.870, 0.541, 0.510

### NC[C@H]1C=C[C@H](Cl)C=C1, C7H10ClN

Frequencies (harmonic, cm-1): 40, 118, 134, 185, 260, 301, 349, 404, 450, 498, 579, 617, 717, 757, 813, 864, 870, 891, 917, 952, 993, 1002, 1022, 1034, 1108, 1122, 1183, 1197, 1215, 1232, 1257, 1358, 1378, 1381, 1408, 1430, 1447, 1497, 1672, 1682, 1727, 2998, 3045, 3082, 3092, 3154, 3155, 3188, 3190, 3496, 3578
Zero-point energy: 419 kJ/mol
Entropy at 298.15 K (vibrations below 60 cm^-1 counted as 60): 388.6 J/(mol K)
Rotational constants (GHz): 3.338, 0.776, 0.730

### NC[C@H]1C=C[C@@H](O)C=C1, C7H11NO

Frequencies (harmonic, cm-1): 121, 149, 180, 231, 270, 333, 338, 439, 514, 571, 591, 665, 678, 748, 767, 854, 874, 885, 945, 947, 991, 996, 1006, 1037, 1044, 1104, 1111, 1175, 1189, 1206, 1274, 1295, 1345, 1369, 1395, 1406, 1423, 1438, 1479, 1509, 1651, 1682, 1722, 3004, 3033, 3074, 3084, 3149, 3153, 3180, 3184, 3505, 3593, 3640
Zero-point energy: 458 kJ/mol
Entropy at 298.15 K (vibrations below 60 cm^-1 counted as 60): 369.0 J/(mol K)
Rotational constants (GHz): 2.329, 1.537, 1.422

### NC[C@H]1C=C[C@H](O)C=C1, C7H11NO

Frequencies (harmonic, cm-1): 50, 128, 155, 205, 276, 320, 340, 385, 475, 477, 500, 575, 702, 750, 757, 851, 872, 893, 897, 942, 995, 1001, 1022, 1022, 1069, 1106, 1120, 1176, 1198, 1212, 1248, 1258, 1358, 1377, 1379, 1408, 1413, 1429, 1449, 1496, 1673, 1681, 1724, 3003, 3043, 3045, 3089, 3148, 3149, 3177, 3179, 3494, 3576, 3815
Zero-point energy: 455 kJ/mol
Entropy at 298.15 K (vibrations below 60 cm^-1 counted as 60): 382.8 J/(mol K)
Rotational constants (GHz): 3.231, 1.124, 1.041